Geometry of FC(F)(F)O/C=C\C=C/C1CCC1, C9H11F3O, calculated (isolated molecules, Å, at the energy minimum)

Rotational constants (GHz): 2.879, 0.224, 0.223

24
FC(F)(F)O/C=C\C=C/C1CCC1
F -4.6480 2.1633 -2.3362
H 1.9611 -2.7837 0.2064
H 3.3586 0.6579 0.3037
H -0.7023 1.0170 -1.7197
C 1.5513 -0.5611 0.4255
O -3.1043 1.2992 -1.1065
H 4.4769 -1.4653 1.0057
H -3.4597 0.4443 0.7741
H -1.1733 -0.2512 1.0901
H 2.6885 0.6838 1.9466
C 2.4241 -1.8044 0.1082
C -0.3885 0.5030 -0.8209
C 2.8192 0.0780 1.0530
C -4.4252 1.5337 -1.2007
H 2.8611 -1.7137 -0.8866
F -4.8773 2.2898 -0.1977
C -1.4193 0.2587 0.1709
H 0.8415 -0.8077 1.2144
C 3.4143 -1.3383 1.1957
H 3.1717 -1.7734 2.1640
H 1.5630 0.3925 -1.5314
F -5.1406 0.4075 -1.1881
C -2.6940 0.6262 0.0367
C 0.9014 0.1440 -0.7070